**Conformers of CC(C)(C)[C@H]1CCCS[C@H]2S[C@H]21, computed (isolated molecules, atoms numbered as in the SMILES, hydrogens last, ±0.1 kcal/mol)**

conformer,shape,energy above the lowest (kcal/mol)
1,C1-C2-C5-C6 176°,0.00
2,C1-C2-C5-C6 68°,1.34
3,C1-C2-C5-C6 164°,5.18
4,C1-C2-C5-C6 52°,6.04